Distorted molecules: calculated positions (bohr) and forces (hartree/bohr, ±0.00018); atoms in the order of the SMILES, hydrogens last

COCCC(=O)OC(=O)Cc1ccccc1

Energy above the relaxed shape: 0.2717 hartree

Positions:
C1 -2.752 2.448 -2.275
O2 -1.538 4.616 -1.617
C3 -2.163 5.509 0.752
C4 -0.664 4.041 2.836
C5 2.180 4.306 2.342
O6 3.005 5.999 2.426
O7 3.156 1.834 1.951
C8 3.060 -0.234 3.198
O9 1.905 -0.001 5.485
C10 3.756 -2.398 2.070
C11 1.896 -3.478 -0.067
C12 -0.320 -4.604 0.687
C13 -1.978 -5.226 -0.987
C14 -1.484 -4.474 -3.516
C15 0.489 -3.399 -4.361
C16 2.729 -2.907 -2.536
H17 -2.241 1.865 -4.055
H18 -2.000 0.769 -1.265
H19 -4.967 2.384 -1.767
H20 -1.551 7.513 0.519
H21 -4.165 5.502 1.079
H22 -1.038 2.070 2.883
H23 -1.122 4.921 4.604
H24 3.751 -3.975 3.279
H25 5.528 -1.979 1.160
H26 -0.863 -4.694 2.749
H27 -3.737 -5.985 -0.786
H28 -2.905 -5.051 -5.119
H29 0.990 -3.149 -6.320
H30 4.085 -1.861 -2.870

Forces:
C1 -0.0462 -0.0459 0.0571
O2 0.0016 0.0087 -0.0231
C3 0.0355 0.0173 0.0116
C4 -0.0127 0.0118 -0.0293
C5 -0.3506 -0.5084 0.0232
O6 0.3218 0.5290 0.0068
O7 0.0653 0.0169 -0.0684
C8 -0.1346 0.1032 0.1928
O9 0.0608 -0.0301 -0.0963
C10 0.0112 -0.0990 -0.0779
C11 0.0823 0.0613 -0.0040
C12 0.0187 0.0120 0.0944
C13 -0.0202 0.0112 -0.0921
C14 -0.1229 -0.0724 -0.0240
C15 0.1738 0.0497 -0.0014
C16 -0.2397 -0.1168 0.0346
H17 -0.0022 0.0021 -0.0528
H18 -0.0030 0.0064 0.0110
H19 0.0460 0.0085 -0.0204
H20 -0.0035 -0.0114 0.0203
H21 -0.0130 -0.0045 0.0032
H22 -0.0180 -0.0121 0.0022
H23 0.0028 -0.0001 0.0127
H24 0.0156 -0.0108 0.0267
H25 0.0113 -0.0114 -0.0033
H26 0.0163 -0.0031 -0.0226
H27 -0.0420 -0.0228 0.0210
H28 0.0204 0.0113 0.0385
H29 -0.0118 0.0048 -0.0045
H30 0.1368 0.0948 -0.0359

C#CCC/N=C/O

Energy above the relaxed shape: 0.0368 hartree

Positions:
C1 1.924 0.222 4.392
C2 1.283 -1.205 2.737
C3 0.433 -2.844 0.686
C4 -1.442 -1.492 -1.052
N5 -0.192 0.530 -2.408
C6 -0.728 2.755 -1.746
O7 0.353 4.787 -2.814
H8 2.520 1.455 5.859
H9 -0.455 -4.528 1.473
H10 2.057 -3.453 -0.428
H11 -3.042 -0.814 0.073
H12 -2.156 -2.847 -2.427
H13 -2.487 3.446 0.144
H14 1.531 4.148 -4.051

Forces:
C1 0.0004 0.0003 0.0007
C2 0.0001 -0.0001 -0.0002
C3 0.0006 0.0005 -0.0007
C4 0.0006 -0.0030 -0.0002
N5 -0.0084 0.0059 0.0087
C6 -0.0448 0.0185 0.0477
O7 -0.0062 0.0003 0.0066
H8 -0.0002 -0.0003 -0.0003
H9 -0.0002 -0.0003 0.0000
H10 -0.0003 -0.0002 0.0004
H11 0.0006 0.0012 -0.0007
H12 0.0001 -0.0002 -0.0001
H13 0.0577 -0.0218 -0.0621
H14 -0.0001 -0.0009 0.0003

CC(=O)CCc1cccc(C#N)c1

Energy above the relaxed shape: 0.0693 hartree

Positions:
C1 -2.588 -0.633 6.043
C2 -0.597 0.714 4.339
O3 -0.735 2.904 4.130
C4 1.475 -0.685 3.448
C5 3.140 0.513 1.331
C6 1.548 0.618 -0.890
C7 0.284 2.934 -1.901
C8 -1.114 2.815 -4.044
C9 -1.541 0.774 -5.624
C10 -0.120 -1.439 -4.911
C11 -0.335 -3.678 -6.355
N12 -0.240 -5.524 -7.750
C13 1.255 -1.475 -2.663
H14 -3.706 0.818 6.832
H15 -1.633 -1.887 7.434
H16 -3.634 -1.946 4.922
H17 0.802 -2.633 2.794
H18 2.805 -1.051 4.996
H19 3.468 2.444 1.845
H20 4.687 -0.536 0.863
H21 0.152 4.494 -0.522
H22 -2.369 4.559 -4.347
H23 -2.515 0.741 -7.295
H24 2.423 -3.128 -2.218

Forces:
C1 0.0418 -0.0179 -0.0140
C2 -0.0485 -0.0422 0.0591
O3 -0.0068 0.0893 -0.0182
C4 0.0669 -0.0754 -0.0368
C5 -0.0712 0.0213 0.0256
C6 -0.0500 0.0229 -0.1190
C7 0.0328 -0.0533 0.0730
C8 -0.0626 0.0546 -0.0253
C9 0.0668 -0.0346 0.0547
C10 -0.0261 0.0303 0.0079
C11 0.0149 -0.0987 -0.0808
N12 -0.0089 0.0900 0.0709
C13 0.0303 0.0149 0.0403
H14 -0.0135 0.0092 0.0119
H15 -0.0048 0.0146 -0.0032
H16 -0.0138 -0.0050 -0.0100
H17 0.0103 0.0232 0.0089
H18 -0.0087 -0.0022 0.0061
H19 0.0148 0.0073 0.0069
H20 0.0473 -0.0266 0.0007
H21 0.0032 -0.0029 -0.0178
H22 0.0241 -0.0249 -0.0028
H23 -0.0280 0.0060 -0.0342
H24 -0.0101 0.0002 -0.0039

FCC(=S)COC(F)(F)F

Energy above the relaxed shape: 0.4252 hartree

Positions:
F1 -3.542 2.017 -0.732
C2 -2.311 0.490 -2.992
C3 0.452 0.968 -2.362
S4 2.816 1.843 -5.263
C5 1.009 0.732 -0.294
O6 0.603 -1.624 1.207
C7 0.216 -1.574 3.367
F8 0.063 -3.807 3.924
F9 2.836 -1.279 4.355
F10 -0.587 -0.055 4.497
H11 -2.844 -1.527 -3.125
H12 -3.184 1.610 -4.735
H13 3.448 0.554 -0.391
H14 1.014 2.240 1.102

Forces:
F1 0.0157 -0.0458 -0.0433
C2 -0.0297 0.0640 -0.0163
C3 -0.1282 0.0552 -0.5303
S4 -0.0629 -0.0198 0.0747
C5 0.2676 -0.0644 0.4786
O6 -0.0298 0.0430 -0.3226
C7 0.2496 -0.1873 0.0047
F8 -0.0785 -0.1502 0.0755
F9 0.0690 0.0132 0.0206
F10 -0.2363 0.2866 0.2001
H11 -0.0023 0.0130 0.0152
H12 0.0275 -0.0269 0.0383
H13 -0.0540 0.0087 0.0079
H14 -0.0076 0.0107 -0.0029

OB(O)[C@@H]1CC[C@@H](CCl)CC1

Energy above the relaxed shape: 0.2489 hartree

Positions:
O1 -6.554 1.953 1.813
B2 -4.364 2.120 2.401
O3 -3.654 3.526 4.613
C4 -1.940 1.125 0.513
C5 -2.190 -1.222 0.066
C6 -0.059 -2.306 -2.184
C7 2.619 -1.618 -1.087
C8 4.476 -2.329 -3.015
Cl9 5.008 -5.745 -3.814
C10 2.704 1.238 -0.552
C11 0.847 1.999 1.812
H12 -7.704 2.267 2.971
H13 -1.922 3.387 4.925
H14 -1.959 2.754 -1.038
H15 -4.074 -1.796 -0.709
H16 -2.305 -2.490 1.882
H17 -0.231 -1.066 -3.491
H18 -0.334 -4.324 -2.482
H19 3.102 -2.705 0.485
H20 3.946 -1.534 -4.887
H21 6.295 -1.806 -1.885
H22 4.352 1.539 0.681
H23 2.424 2.383 -2.186
H24 0.934 3.648 1.926
H25 1.148 0.737 3.298

Forces:
O1 -0.1038 -0.0463 -0.1152
B2 0.2226 0.0410 0.0488
O3 -0.0383 -0.0189 -0.0226
C4 0.0129 0.2965 0.0896
C5 -0.0170 -0.2681 -0.0776
C6 0.0011 -0.0498 0.1708
C7 -0.0626 -0.0072 -0.0356
C8 0.0562 -0.0003 0.0003
Cl9 -0.0120 0.0219 0.0126
C10 0.0062 -0.0238 0.0851
C11 -0.0625 -0.2853 -0.1319
H12 -0.0763 0.0253 0.0712
H13 0.0232 -0.0008 0.0040
H14 -0.0069 -0.0437 0.0139
H15 0.0106 0.0099 -0.0021
H16 0.0184 0.0187 -0.0286
H17 -0.0244 0.0695 -0.1041
H18 0.0014 0.0068 -0.0096
H19 -0.0002 -0.0132 0.0362
H20 0.0202 0.0019 0.0145
H21 -0.0166 -0.0033 -0.0467
H22 0.0191 0.0076 -0.0311
H23 0.0031 0.0115 -0.0069
H24 0.0125 0.2593 0.0351
H25 0.0131 -0.0091 0.0298

CCSSCC(F)F

Energy above the relaxed shape: 0.0843 hartree

Positions:
C1 5.089 -1.272 0.949
C2 2.325 -2.340 1.448
S3 0.602 0.079 2.635
S4 -0.003 2.873 0.357
C5 -2.372 1.502 -1.800
C6 -4.968 1.476 -0.424
F7 -5.723 4.178 -0.158
F8 -6.599 0.522 -2.017
H9 6.467 -2.722 0.013
H10 6.134 -0.783 2.572
H11 5.167 0.287 -0.643
H12 2.630 -3.892 2.444
H13 1.514 -2.747 -0.498
H14 -2.804 2.819 -3.558
H15 -2.101 -0.535 -2.448
H16 -4.922 0.866 1.315

Forces:
C1 0.0187 -0.0202 -0.0810
C2 0.0606 0.0673 -0.1290
S3 -0.0459 0.0020 0.0862
S4 0.0012 0.0079 -0.0492
C5 -0.0383 0.0099 -0.0167
C6 0.0330 0.1100 -0.1011
F7 0.0128 -0.0474 -0.0020
F8 -0.0252 -0.0193 -0.0017
H9 -0.0305 0.0132 0.0148
H10 0.0010 0.0157 0.0235
H11 -0.0085 -0.0234 0.0412
H12 -0.0082 -0.0664 0.0556
H13 0.0106 -0.0076 0.0240
H14 0.0184 -0.0272 0.0355
H15 0.0092 0.0293 0.0084
H16 -0.0089 -0.0436 0.0915